**Computed bond dissociation enthalpies of C#CCC1C=CCC=C1 (gas phase, 298.15 K, from a machine-learned potential, ±0.02 eV)**

bond,radicals formed,bond dissociation enthalpy (eV)
C-C,C#C[CH2] + [CH]1C=CCC=C1,2.352
C-H,C#CC[C]1C=CCC=C1 + [H] (hydrogen atom),3.286
C-H,C#CCC1C=C[CH]C=C1 + [H] (hydrogen atom),3.290
C-H,C#C[CH]C1C=CCC=C1 + [H] (hydrogen atom),3.883
C-H,C#CCC1C=[C]CC=C1 + [H] (hydrogen atom),4.759
C-H,C#CCC1[C]=CCC=C1 + [H] (hydrogen atom),4.798
C-C,[C]#C + [CH2]C1C=CCC=C1,5.473
C-H,[C]#CCC1C=CCC=C1 + [H] (hydrogen atom),5.776